**Conformers (computed, isolated molecules, atoms numbered as in the SMILES, hydrogens last, ±0.1 kcal/mol)**

CP(C)[C@H]1CC[C@H](C=O)C1:

conformer	shape	relative energy (kcal/mol)
1	C1-P2-C4-C5 70°; C6-C7-C8-O9 -3°	0.00
2	C1-P2-C4-C5 176°; C6-C7-C8-O9 -114°	0.12
3	C1-P2-C4-C5 72°; C6-C7-C8-O9 -121°	0.13
4	C1-P2-C4-C5 69°; C6-C7-C8-O9 -115°	0.64
5	C1-P2-C4-C5 56°; C6-C7-C8-O9 -113°	1.38

CP(C)[C@H]1CC[C@@H](C=O)C1:

conformer	shape	relative energy (kcal/mol)
1	C1-P2-C4-C5 172°; C6-C7-C8-O9 -6°	0.00
2	C1-P2-C4-C5 171°; C6-C7-C8-O9 -125°	0.07
3	C1-P2-C4-C5 -49°; C6-C7-C8-O9 114°	0.45
4	C1-P2-C4-C5 -44°; C6-C7-C8-O9 -121°	1.11

CP(C)[C@H]1CC[C@@H](CN)C1:

conformer	shape	relative energy (kcal/mol)
1	C1-P2-C4-C5 173°; C6-C7-C8-N9 -179°; C7-C8-N9-H25 -68°	0.00
2	C1-P2-C4-C5 172°; C6-C7-C8-N9 -65°; C7-C8-N9-H25 -177°	0.04
3	C1-P2-C4-C5 173°; C6-C7-C8-N9 180°; C7-C8-N9-H25 59°	0.22
4	C1-P2-C4-C5 71°; C6-C7-C8-N9 -63°; C7-C8-N9-H25 60°	0.25
5	C1-P2-C4-C5 72°; C6-C7-C8-N9 60°; C7-C8-N9-H25 59°	0.82

CP(C)[C@H]1CC[C@@H](Cc2ccccc2)C1:

conformer	shape	relative energy (kcal/mol)
1	C1-P2-C4-C5 72°; C6-C7-C8-C9 -179°; C7-C8-C9-C10 -99°	0.00
2	C1-P2-C4-C5 71°; C6-C7-C8-C9 -180°; C7-C8-C9-C10 78°	0.04
3	C1-P2-C4-C5 176°; C6-C7-C8-C9 -63°; C7-C8-C9-C10 103°	0.12
4	C1-P2-C4-C5 174°; C6-C7-C8-C9 -66°; C7-C8-C9-C10 -80°	0.17
5	C1-P2-C4-C5 72°; C6-C7-C8-C9 59°; C7-C8-C9-C10 -91°	0.89

CP(C)[C@H]1CC[C@@H](F)C1:

conformer	shape	relative energy (kcal/mol)
1	C1-P2-C4-C5 171°	0.00
2	C1-P2-C4-C5 48°	0.63
3	C1-P2-C4-C5 172°	1.09
4	C1-P2-C4-C5 -49°	2.16

CP(C)[C@H]1CC[C@H](Oc2ccccc2)C1:

conformer	shape	relative energy (kcal/mol)
1	C1-P2-C4-C5 70°; C6-C7-O8-C9 172°; C7-O8-C9-C10 177°	0.00
2	C1-P2-C4-C5 70°; C6-C7-O8-C9 76°; C7-O8-C9-C10 -177°	0.01
3	C1-P2-C4-C5 69°; C6-C7-O8-C9 171°; C7-O8-C9-C10 176°	0.06
4	C1-P2-C4-C5 71°; C6-C7-O8-C9 169°; C7-O8-C9-C10 3°	0.22
5	C1-P2-C4-C5 167°; C6-C7-O8-C9 169°; C7-O8-C9-C10 -3°	1.07